## Bond dissociation enthalpies, computed (gas phase, 298.15 K, ±0.5 kcal/mol)

### CC#CCCOC=O

bond	radicals formed	bond dissociation enthalpy (kcal/mol)
C-C	[CH2]C#CC + [CH2]OC=O	78.1
C-H	CC#C[CH]COC=O + [H]	89.4
C-H	[CH2]C#CCCOC=O + [H]	91.1
C-O	[CH2]CC#CC + [O]C=O	92.6
C-H	CC#CCCO[C]=O + [H]	99.0
C-H	CC#CC[CH]OC=O + [H]	99.3
C-O	CC#CCC[O] + [CH]=O	99.4
C-C	[C]#CC + [CH2]COC=O	124.9
C-C	[CH3] + [C]#CCCOC=O	125.8

### CC(=O)NCCOC=O

bond	radicals formed	bond dissociation enthalpy (kcal/mol)
C-C	[CH2]NC(C)=O + [CH2]OC=O	84.1
C-C	[CH3] + O=[C]NCCOC=O	89.0
C-H	CC(=O)N[CH]COC=O + [H]	90.4
C-O	[CH2]CNC(C)=O + [O]C=O	93.1
C-N	CC([NH])=O + [CH2]COC=O	97.1
C-N	C[C]=O + [NH]CCOC=O	97.3
C-H	[CH2]C(=O)NCCOC=O + [H]	98.4
C-H	CC(=O)NCCO[C]=O + [H]	98.5
C-O	CC(=O)NCC[O] + [CH]=O	99.5
C-H	CC(=O)NC[CH]OC=O + [H]	99.9
N-H	CC(=O)[N]CCOC=O + [H]	108.5